Calculated positions (Å), relaxed positions (Å), forces (eV/Å, ±0.009) and work on the way back, half of force times distance (eV), a distorted molecule. Atoms in the order of the SMILES, hydrogens last

CC(=O)C[C@H](C=O)/C=C\c1ccc(Cl)cc1

atom x y z x0 y0 z0 Fx Fy Fz work
C1 -1.276 -3.779 1.546 -1.276 -3.779 1.546 0.002 -0.020 -0.018 0.000
C2 -1.093 -2.385 1.012 -1.093 -2.385 1.012 0.015 0.044 0.052 0.000
O3 -0.937 -1.433 1.747 -0.937 -1.433 1.747 -0.034 -0.067 -0.004 0.000
C4 -1.140 -2.235 -0.491 -1.140 -2.235 -0.491 -0.018 0.016 -0.030 0.000
C5 -0.579 -0.915 -0.987 -0.579 -0.915 -0.987 0.005 -0.007 -0.009 0.000
C6 -0.982 -0.653 -2.427 -0.982 -0.653 -2.427 0.022 0.004 0.024 0.000
O7 -1.643 -1.404 -3.100 -1.643 -1.404 -3.100 -0.012 -0.004 -0.013 0.000
C8 0.924 -0.870 -0.935 0.924 -0.870 -0.935 -0.022 0.098 0.039 0.000
C9 1.699 0.158 -0.565 1.699 0.158 -0.565 -0.412 -0.163 0.368 0.000
C10 1.269 1.465 -0.032 1.269 1.465 -0.032 4.811 0.848 -5.171 0.000
C11 1.850 2.627 -0.544 1.850 2.627 -0.544 1.192 0.327 -1.234 0.000
C12 1.485 3.882 -0.074 1.485 3.882 -0.074 0.093 0.082 -0.095 0.000
C13 0.538 3.970 0.938 0.538 3.970 0.938 -0.155 1.548 0.296 0.000
Cl14 0.079 5.528 1.538 0.079 5.528 1.538 0.026 0.216 -0.011 0.000
C15 -0.036 2.830 1.483 -0.036 2.830 1.483 -1.050 7.134 1.613 0.000
C16 0.460 1.849 0.866 0.331 1.581 0.998 -6.094 -12.822 5.790 2.493
H17 -1.388 -3.755 2.625 -1.388 -3.755 2.625 -0.007 0.005 0.010 0.000
H18 -2.142 -4.253 1.083 -2.142 -4.253 1.083 -0.010 -0.004 0.001 0.000
H19 -0.404 -4.379 1.282 -0.404 -4.379 1.282 0.015 -0.011 0.000 0.000
H20 -2.186 -2.336 -0.795 -2.186 -2.336 -0.795 0.012 0.001 -0.001 0.000
H21 -0.625 -3.077 -0.959 -0.625 -3.077 -0.959 0.005 -0.016 -0.005 0.000
H22 -0.991 -0.091 -0.402 -0.991 -0.091 -0.402 0.033 0.036 0.060 0.000
H23 -0.609 0.302 -2.837 -0.609 0.302 -2.837 -0.006 -0.002 -0.007 0.000
H24 1.419 -1.755 -1.323 1.419 -1.755 -1.323 0.017 0.000 -0.019 0.000
H25 2.769 0.038 -0.691 2.769 0.038 -0.691 -0.020 0.098 0.037 0.000
H26 2.592 2.551 -1.329 2.592 2.551 -1.329 0.096 0.184 -0.074 0.000
H27 1.928 4.779 -0.480 1.928 4.779 -0.480 -0.021 -0.034 0.022 0.000
H28 -0.755 2.922 2.284 -0.755 2.922 2.284 0.067 -0.535 -0.114 0.000
H29 -0.098 0.690 1.437 -0.098 0.690 1.437 1.449 3.046 -1.507 0.000

Sum of the work: 2.493 eV. Energy above the relaxed shape: 2.907 eV